**Reaction enthalpies from bond strengths (calculated, gas phase, 298.15 K, bond dissociation enthalpies in kJ/mol, from a machine-learned potential, ±2 kJ/mol)**

CC(C)N1CCC([N+](=O)[O-])CC1 + [H][H] -> CCN1CCC([N+](=O)[O-])CC1 + C: ΔH -49.2 kJ/mol
  broken: C-C in CC(C)N1CCC([N+](=O)[O-])CC1 340.9, H-H in [H][H] 435.4
  formed: C-H in CCN1CCC([N+](=O)[O-])CC1 387.5, C-H in C 438.0

CC1CCN(C#N)CC1 + ClCl -> CC1CCN(C#N)CC1Cl + Cl: ΔH -126.2 kJ/mol
  broken: C-H in CC1CCN(C#N)CC1 422.3, Cl-Cl in ClCl 242.0
  formed: C-Cl in CC1CCN(C#N)CC1Cl 359.4, H-Cl in Cl 431.1

CC1CCN(C(=O)O)CC1 + N -> NC(=O)O + CC1CCNCC1: ΔH 24.0 kJ/mol
  broken: C-N in CC1CCN(C(=O)O)CC1 408.8, N-H in N 448.6
  formed: C-N in NC(=O)O 435.2, N-H in CC1CCNCC1 398.2

CC1CCN(C(C)(C)C)CC1 + Br -> CC(C)(C)N1CCC(Br)CC1 + C: ΔH -1.6 kJ/mol
  broken: C-C in CC1CCN(C(C)(C)C)CC1 374.9, Br-H in Br 364.7
  formed: C-Br in CC(C)(C)N1CCC(Br)CC1 303.2, C-H in C 438.0